Relaxed molecules, calculated positions (Å). Atoms in the order of the SMILES, hydrogens last

{"atoms": ["N", "C", "O", "C", "C", "O", "N", "C", "C", "C", "C", "H", "H", "H", "H", "H", "H", "H", "H", "H", "H"],
 "positions": [[1.027, -2.375, -2.302], [0.256, -2.682, -1.235], [0.432, -3.66, -0.532], [-0.934, -1.767, -0.983], [-0.743, -0.288, -1.232], [-0.024, 0.174, -2.097], [-1.585, 0.508, -0.461], [-1.145, 1.24, 0.482], [0.238, 1.343, 0.959], [0.673, 2.68, 1.517], [0.439, 1.543, 2.447], [0.952, -1.454, -2.703], [1.851, -2.93, -2.445], [-1.273, -1.939, 0.035], [-1.743, -2.089, -1.644], [-1.876, 1.853, 1.009], [0.98, 0.768, 0.425], [-0.054, 3.478, 1.497], [1.688, 2.98, 1.312], [1.293, 1.052, 2.886], [-0.447, 1.564, 3.063]]}

Bonds of each atom but hydrogen, with their lengths:
N1: C2 1.352, H12 1.007, H13 1.004
C2: N1 1.352, O3 1.217, C4 1.522
O3: C2 1.217
C4: C2 1.522, C5 1.512, H14 1.087, H15 1.093
C5: C4 1.512, O6 1.216, N7 1.392
O6: C5 1.216
N7: C5 1.392, C8 1.272
C8: N7 1.272, C9 1.467, H16 1.090
C9: C8 1.467, C10 1.513, C11 1.515, H17 1.080
C10: C9 1.513, C11 1.487, H18 1.080, H19 1.078
C11: C9 1.515, C10 1.487, H20 1.078, H21 1.079

Double bonds: C2=O3, C5=O6, N7=C8

SMILES: NC(=O)CC(=O)/N=C\C1CC1

---

{"atoms": ["N", "C", "C", "O", "C", "C", "C", "C", "C", "C", "O", "H", "H", "H", "H", "H", "H", "H", "H", "H"],
 "positions": [[0.006, -3.175, 0.026], [0.079, -1.755, -0.26], [0.28, -1.433, -1.74], [0.289, -2.277, -2.601], [-1.194, -1.075, 0.171], [-1.366, 0.214, 0.5], [-0.385, 1.27, 0.571], [-0.508, 2.569, 0.967], [0.783, 3.163, 0.836], [1.598, 2.186, 0.369], [0.908, 1.026, 0.198], [0.919, -3.59, -0.11], [-0.588, -3.618, -0.665], [0.921, -1.32, 0.278], [0.39, -0.363, -1.982], [-2.062, -1.722, 0.184], [-2.363, 0.538, 0.773], [-1.415, 3.036, 1.311], [1.067, 4.175, 1.057], [2.64, 2.152, 0.117]]}

Bonds of each atom but hydrogen, with their lengths:
N1: C2 1.450, H12 1.012, H13 1.013
C2: N1 1.450, C3 1.528, C5 1.506, H14 1.090
C3: C2 1.528, O4 1.206, H15 1.103
O4: C3 1.206
C5: C2 1.506, C6 1.341, H16 1.083
C6: C5 1.341, C7 1.443, H17 1.083
C7: C6 1.443, C8 1.364, O11 1.368
C8: C7 1.364, C9 1.427, H18 1.077
C9: C8 1.427, C10 1.355, H19 1.074
C10: C9 1.355, O11 1.360, H20 1.073
O11: C7 1.368, C10 1.360

Double bonds: C3=O4, C5=C6
Aromatic bonds: C7:C8, C7:O11, C8:C9, C9:C10, C10:O11

SMILES: N[C@@H](C=O)/C=C\c1ccco1